Computed conformers (gas phase, atoms numbered as in the SMILES, hydrogens last, from a machine-learned potential, ±0.1 kcal/mol)

**C(=N\c1ccnc2ccccc12)/C1C[C@@H]2CCC[C@H]2C1**

conformer: shape | ΔE (kcal/mol)
1: C1-N2-C3-C4 -60°; N2-C1-C13-C14 110° | 0.00
2: C1-N2-C3-C4 55°; N2-C1-C13-C14 0° | 0.04
3: C1-N2-C3-C4 -56°; N2-C1-C13-C14 -120° | 0.12
4: C1-N2-C3-C4 55°; N2-C1-C13-C14 124° | 0.14
5: C1-N2-C3-C4 56°; N2-C1-C13-C14 -113° | 0.15

**CS(=O)(=O)[C@@H]1C[C@@](F)(C#Cc2ccccc2)CC[C@@H]2C[C@@H](F)[C@H]21**

1: C1-S2-C5-C6 -162° | 0.00
2: C1-S2-C5-C6 -69° | 0.90
3: C1-S2-C5-C6 60° | 0.94
4: C1-S2-C5-C6 -148° | 2.37
5: C1-S2-C5-C6 56° | 2.70

**CS(=O)(=O)[C@@H]1C[C@@](F)(C#Cc2ccccc2)CC[C@@H]2C[C@H](F)[C@H]21**

1: C1-S2-C5-C6 77° | 0.00
2: C1-S2-C5-C6 -171° | 0.48
3: C1-S2-C5-C6 -171° | 0.74
4: C1-S2-C5-C6 -58° | 1.59
5: C1-S2-C5-C6 78° | 2.10

**CS(=O)(=O)[C@@H]1C[C@@](F)(C#Cc2ccccc2)CC[C@H]2C[C@@H](F)[C@H]21**

1: C1-S2-C5-C6 -73° | 0.00
2: C1-S2-C5-C6 -76° | 0.66
3: C1-S2-C5-C6 -167° | 1.20
4: C1-S2-C5-C6 52° | 1.59
5: C1-S2-C5-C6 54° | 2.36

**CS(=O)(=O)[C@@H]1C[C@](F)(C#Cc2ccccc2)CC[C@@H]2C[C@@H](F)[C@@H]21**

1: C1-S2-C5-C6 65° | 0.00
2: C1-S2-C5-C6 61° | 1.00
3: C1-S2-C5-C6 60° | 1.01
4: C1-S2-C5-C6 -173° | 2.29
5: C1-S2-C5-C6 177° | 2.38

**N#CC/C(O)=C/c1ccc(N)cc1**

1: C2-C3-C4-O5 -179°; C3-C4-O5-H16 174°; C4-C6-C7-C8 -45°; C9-C10-N11-H20 -157° | 0.00
2: C2-C3-C4-O5 -178°; C3-C4-O5-H16 173°; C4-C6-C7-C8 -43°; C9-C10-N11-H20 157° | 0.10
3: C2-C3-C4-O5 -65°; C3-C4-O5-H16 171°; C4-C6-C7-C8 -44°; C9-C10-N11-H20 -157° | 1.10
4: C2-C3-C4-O5 65°; C3-C4-O5-H16 175°; C4-C6-C7-C8 135°; C9-C10-N11-H20 -27° | 1.14
5: C2-C3-C4-O5 -50°; C3-C4-O5-H16 27°; C4-C6-C7-C8 177°; C9-C10-N11-H20 -27° | 2.33